## Computed bond lengths and angles of CO/C=C(/NC(C)=O)C1CC1 (isolated molecules, atoms numbered as in the SMILES, hydrogens last)

| bond | length (Å) |
| --- | --- |
| C1-O2 | 1.417 |
| O2-C3 | 1.364 |
| C3=C4 | 1.341 |
| C4-N5 | 1.414 |
| N5-C6 | 1.360 |
| C6-C7 | 1.510 |
| C6=O8 | 1.220 |
| C4-C9 | 1.483 |
| C9-C10 | 1.514 |
| C10-C11 | 1.501 |
| C11-C9 | 1.497 |

| angle | value (degrees) |
| --- | --- |
| C1-O2-C3 | 112.8 |
| O2-C3-C4 | 119.8 |
| C3-C4-N5 | 123.2 |
| C3-C4-C9 | 123.5 |
| N5-C4-C9 | 113.2 |
| C4-N5-C6 | 128.3 |
| N5-C6-C7 | 115.0 |
| N5-C6-O8 | 123.4 |
| C7-C6-O8 | 121.6 |
| C4-C9-C10 | 118.7 |
| C4-C9-C11 | 120.1 |
| C10-C9-C11 | 59.8 |
| C9-C10-C11 | 59.5 |
| C10-C11-C9 | 60.7 |